**Computed isomers (gas phase, 298.15 K, ±0.2 kcal/mol)**

C10H10BNO2

{"isomer": "N#Cc1ccc([C@@H]2C[C@@H]2B(O)O)cc1", "delta_h_relative_to_the_lowest_isomer_listed_kcal_per_mol": 1.8}
{"isomer": "N#Cc1ccc([C@@H]2C[C@H]2B(O)O)cc1", "delta_h_relative_to_the_lowest_isomer_listed_kcal_per_mol": 0.0}

C8H8FN

{"isomer": "FC/C=C\\c1ccncc1", "delta_h_relative_to_the_lowest_isomer_listed_kcal_per_mol": 2.2}
{"isomer": "FC/C=C/c1ccncc1", "delta_h_relative_to_the_lowest_isomer_listed_kcal_per_mol": 0.0}